Reaction enthalpies from bond strengths, calculated (isolated molecules, 298.15 K, bond dissociation enthalpies in kJ/mol, from a machine-learned potential, ±2 kJ/mol)

C#CCC=COCBr + chloromethane, CCl -> COCBr + C#CCC=CCl: ΔH 10.5 kJ/mol
  broken: O-C in C#CCC=COCBr 414.1, C-Cl in chloromethane, CCl 349.7
  formed: O-C in COCBr 353.0, C-Cl in C#CCC=CCl 400.3

CC(C)C(CO)NC(=O)c1ccccc1 + hydrogen chloride, Cl -> CC(C)C(NC(=O)c1ccccc1)C(O)Cl + hydrogen, [H][H]: ΔH 39.1 kJ/mol
  broken: C-H in CC(C)C(CO)NC(=O)c1ccccc1 391.3, Cl-H in hydrogen chloride, Cl 431.1
  formed: C-Cl in CC(C)C(NC(=O)c1ccccc1)C(O)Cl 347.9, H-H in hydrogen, [H][H] 435.4